Conformers, computed (gas phase, atoms numbered as in the SMILES, hydrogens last, ±0.1 kcal/mol):

O=C(O)[C@H](c1ccccc1)c1ccncc1:

| conformer | shape | ΔE (kcal/mol) |
| --- | --- | --- |
| 1 | O1-C2-O3-H17 -1°; O1-C2-C4-C5 80°; C2-C4-C5-C6 147°; C2-C4-C11-C12 67° | 0.00 |
| 2 | O1-C2-O3-H17 0°; O1-C2-C4-C5 57°; C2-C4-C5-C6 122°; C2-C4-C11-C12 -144° | 0.07 |
| 3 | O1-C2-O3-H17 1°; O1-C2-C4-C5 -112°; C2-C4-C5-C6 -68°; C2-C4-C11-C12 -39° | 0.68 |
| 4 | O1-C2-O3-H17 0°; O1-C2-C4-C5 -127°; C2-C4-C5-C6 86°; C2-C4-C11-C12 -149° | 1.10 |
| 5 | O1-C2-O3-H17 175°; O1-C2-C4-C5 -152°; C2-C4-C5-C6 -91°; C2-C4-C11-C12 -170° | 3.23 |

CO[C@H](O)/C=C\CCl:

| conformer | shape | ΔE (kcal/mol) |
| --- | --- | --- |
| 1 | C1-O2-C3-O4 -63°; O2-C3-O4-H13 -77°; O2-C3-C5-C6 167°; C5-C6-C7-Cl8 -108° | 0.00 |
| 2 | C1-O2-C3-O4 65°; O2-C3-O4-H13 59°; O2-C3-C5-C6 -55°; C5-C6-C7-Cl8 113° | 1.00 |
| 3 | C1-O2-C3-O4 -65°; O2-C3-O4-H13 -70°; O2-C3-C5-C6 -8°; C5-C6-C7-Cl8 -126° | 1.25 |

17
CO[C@H](O)/C=C\CCl conformer 1, 0.00 kcal/mol
C -2.362 -1.644 -0.330
O -1.398 -1.133 0.574
C -0.569 -0.170 -0.011
O 0.200 -0.693 -1.065
C 0.263 0.386 1.112
C 1.351 1.147 0.976
C 1.922 1.622 -0.315
Cl 3.451 0.742 -0.669
H -2.981 -2.336 0.231
H -1.888 -2.163 -1.162
H -2.986 -0.836 -0.722
H -1.188 0.601 -0.484
H 0.921 -1.201 -0.682
H -0.080 0.117 2.101
H 1.884 1.452 1.868
H 1.267 1.439 -1.157
H 2.193 2.672 -0.264

17
CO[C@H](O)/C=C\CCl conformer 2, 1.00 kcal/mol
C 1.769 0.265 0.787
O 1.182 0.551 -0.477
C -0.082 1.157 -0.413
O -0.026 2.438 0.163
C -1.101 0.387 0.388
C -1.439 -0.884 0.168
C -0.852 -1.745 -0.896
Cl 0.114 -3.064 -0.147
H 1.176 -0.464 1.339
H 1.880 1.172 1.381
H 2.746 -0.157 0.576
H -0.384 1.227 -1.460
H 0.567 2.968 -0.373
H -1.578 0.942 1.185
H -2.179 -1.352 0.805
H -1.621 -2.239 -1.482
H -0.173 -1.203 -1.543

17
CO[C@H](O)/C=C\CCl conformer 3, 1.25 kcal/mol
C 1.389 -1.898 -0.449
O 0.453 -0.901 -0.065
C 1.035 0.363 0.031
O 1.993 0.421 1.065
C -0.006 1.425 0.232
C -1.339 1.365 0.187
C -2.215 0.194 -0.103
Cl -3.340 0.619 -1.439
H 2.176 -2.003 0.296
H 0.837 -2.828 -0.536
H 1.837 -1.649 -1.413
H 1.612 0.573 -0.876
H 1.518 0.368 1.899
H 0.441 2.387 0.453
H -1.877 2.286 0.378
H -1.664 -0.681 -0.410
H -2.848 -0.040 0.749